## Conformers, computed (gas phase, atoms numbered as in the SMILES, hydrogens last, from a machine-learned potential, ±0.4 kJ/mol)

### COC[C@@H]1C=CCC[C@H]1F

conformer,shape,relative energy (kJ/mol)
1,C1-O2-C3-C4 179°; O2-C3-C4-C5 61°,0.00
2,C1-O2-C3-C4 -179°; O2-C3-C4-C5 -64°,0.24
3,C1-O2-C3-C4 180°; O2-C3-C4-C5 -173°,1.78
4,C1-O2-C3-C4 -177°; O2-C3-C4-C5 68°,4.56
5,C1-O2-C3-C4 75°; O2-C3-C4-C5 -176°,5.23

### COC[C@@H]1C=CCC[C@H]1N

conformer,shape,relative energy (kJ/mol)
1,C1-O2-C3-C4 180°; O2-C3-C4-C5 -175°; C8-C9-N10-H24 177°; hydrogen bond N10-H···O2 2.14 Å,0.00
2,C1-O2-C3-C4 74°; O2-C3-C4-C5 -177°; C8-C9-N10-H24 -175°; hydrogen bond N10-H···O2 2.20 Å,1.40
3,C1-O2-C3-C4 -179°; O2-C3-C4-C5 -64°; C8-C9-N10-H24 -59°,2.47
4,C1-O2-C3-C4 178°; O2-C3-C4-C5 62°; C8-C9-N10-H24 52°,3.64
5,C1-O2-C3-C4 177°; O2-C3-C4-C5 -66°; C8-C9-N10-H24 62°,5.85